One bond to hydrogen stretched or pressed, calculated positions (Å) and forces (eV/Å, ±0.009). Atoms in the order of the SMILES, hydrogens last

molecule	bond	relaxed length (Å)	length (Å)	force on H, away from its neighbour (eV/Å)	energy above the relaxed shape (eV)
C=C/C=C(\C(=O)S(C)(=O)=O)C(F)(F)F	C8–H19	1.085	0.999	3.832	0.153
CP(C)(=O)CC(=O)CCO	C3–H16	1.090	1.308	-4.022	0.538

C=C/C=C(\C(=O)S(C)(=O)=O)C(F)(F)F

Positions:
C1 0.858 -2.348 2.369
C2 0.309 -1.496 1.493
C3 0.749 -0.118 1.462
C4 0.357 0.891 0.658
C5 -0.608 0.848 -0.462
O6 -1.256 1.796 -0.823
S7 -0.749 -0.671 -1.511
C8 -1.360 0.024 -3.010
O9 0.571 -1.181 -1.727
O10 -1.768 -1.513 -0.953
C11 0.899 2.279 0.911
F12 1.325 2.845 -0.222
F13 1.935 2.260 1.755
F14 -0.023 3.084 1.440
H15 0.543 -3.379 2.420
H16 1.637 -2.027 3.049
H17 -0.474 -1.834 0.830
H18 1.473 0.142 2.224
H19 -0.693 0.676 -3.367
H20 -1.462 -0.830 -3.677
H21 -2.319 0.494 -2.826

Forces:
C1 0.009 0.018 0.005
C2 -0.028 -0.013 -0.033
C3 -0.006 -0.001 -0.006
C4 0.000 -0.002 0.007
C5 0.006 0.005 0.009
O6 0.004 -0.007 -0.009
S7 -0.062 -0.014 0.010
C8 -2.445 -2.396 1.299
O9 0.027 0.002 -0.013
O10 -0.012 -0.022 0.030
C11 0.014 -0.013 -0.030
F12 -0.002 -0.003 0.015
F13 0.000 0.003 0.001
F14 -0.015 0.011 0.007
H15 -0.001 -0.009 -0.001
H16 -0.003 -0.007 -0.001
H17 0.020 0.013 0.023
H18 0.007 0.003 0.004
H19 2.559 2.503 -1.369
H20 -0.041 -0.023 0.031
H21 -0.031 -0.049 0.019

CP(C)(=O)CC(=O)CCO

Positions:
C1 1.511 -1.157 -2.081
P2 0.144 -0.374 -1.215
C3 -1.337 -1.221 -1.760
O4 0.092 1.097 -1.410
C5 0.396 -0.838 0.524
C6 -0.717 -0.295 1.407
O7 -1.828 -0.776 1.330
C8 -0.397 0.834 2.349
C9 -0.147 2.169 1.634
O10 1.057 2.175 0.902
H11 1.527 -2.232 -1.914
H12 1.408 -0.955 -3.146
H13 2.446 -0.719 -1.733
H14 -2.184 -0.858 -1.184
H15 -1.249 -2.298 -1.618
H16 -1.519 -0.954 -3.027
H17 0.386 -1.927 0.591
H18 1.370 -0.452 0.822
H19 -1.243 0.938 3.028
H20 0.499 0.586 2.920
H21 -0.079 2.945 2.396
H22 -0.996 2.405 0.989
H23 0.830 1.954 -0.017

Forces:
C1 0.015 0.011 0.022
P2 0.017 0.072 -0.256
C3 -0.454 0.684 -3.364
O4 0.011 0.012 0.044
C5 -0.040 -0.011 0.008
C6 0.036 -0.009 0.001
O7 -0.036 -0.006 -0.017
C8 0.006 0.025 -0.007
C9 0.009 -0.008 0.014
O10 -0.005 0.003 0.007
H11 0.001 -0.007 -0.001
H12 -0.015 -0.002 0.000
H13 -0.007 -0.008 0.004
H14 -0.080 0.053 -0.164
H15 -0.027 0.018 -0.180
H16 0.575 -0.811 3.897
H17 0.002 -0.008 0.017
H18 0.000 0.002 -0.017
H19 -0.002 0.001 0.006
H20 0.003 -0.004 0.004
H21 -0.005 -0.011 0.001
H22 -0.004 0.004 -0.002
H23 -0.003 -0.001 -0.016